**Computed conformers of N#Cc1ccc([C@@H](Br)CCCCO)cc1 (gas phase, atoms numbered as in the SMILES, hydrogens last, from a machine-learned potential, ±0.004 eV)**

conformer: shape, energy above the lowest (eV)
1: C5-C6-C7-Br8 115°; C6-C7-C9-C10 62°; C7-C9-C10-C11 -178°; C9-C10-C11-C12 -61°; C10-C11-C12-O13 -56°, 0.000
2: C5-C6-C7-Br8 -69°; C6-C7-C9-C10 57°; C7-C9-C10-C11 59°; C9-C10-C11-C12 173°; C10-C11-C12-O13 -64°, 0.003
3: C5-C6-C7-Br8 116°; C6-C7-C9-C10 62°; C7-C9-C10-C11 179°; C9-C10-C11-C12 179°; C10-C11-C12-O13 177°, 0.022
4: C5-C6-C7-Br8 121°; C6-C7-C9-C10 58°; C7-C9-C10-C11 63°; C9-C10-C11-C12 178°; C10-C11-C12-O13 67°, 0.023
5: C5-C6-C7-Br8 -68°; C6-C7-C9-C10 62°; C7-C9-C10-C11 179°; C9-C10-C11-C12 179°; C10-C11-C12-O13 -177°, 0.024